Calculated positions (Å) and forces (kJ/mol/Å, ±0.9), a distorted molecule. Atoms in the order of the SMILES, hydrogens last

**O=C(NCF)Nc1ccc(Cl)cc1**

Energy above the relaxed shape: 384.3 kJ/mol

atom  x (Å)   y (Å)   z (Å)   Fx (kJ/mol/Å)  Fy (kJ/mol/Å)  Fz (kJ/mol/Å)
O1    -0.848  2.343   0.078   -158.9         924.3          1086.5
C2    -0.682  1.709   -0.799  275.3          -986.1         -342.6
N3    -1.131  1.925   -1.961  -286.6         453.9          -862.5
C4    -1.334  1.065   -3.126  523.5          590.3          1.1
F5    -0.089  0.686   -3.672  -91.7          28.4           -12.4
N6    -0.126  0.457   -0.626  114.6          -305.1         -313.1
C7    0.255   -0.233  0.508   117.3          -184.6         35.9
C8    1.016   -1.461  0.319   -2.6           116.2          324.6
C9    1.620   -2.215  1.328   -394.0         421.1          123.2
C10   1.149   -1.728  2.578   164.5          -280.3         314.9
Cl11  1.714   -2.653  4.103   -6.7           24.9           -122.6
C12   0.327   -0.743  2.965   39.0           196.7          -805.9
C13   -0.020  0.136   1.775   -91.3          -12.4          330.6
H14   -1.315  2.969   -2.131  33.2           -229.3         43.3
H15   -1.727  0.319   -2.750  -346.2         -761.4         290.4
H16   -1.986  1.473   -3.835  -34.3          107.5          -106.6
H17   0.041   -0.156  -1.469  -18.9          144.2          114.5
H18   1.240   -1.739  -0.596  81.2           -108.2         -445.1
H19   2.178   -3.070  1.316   130.7          -178.9         -59.0
H20   0.138   -0.375  3.860   -75.7          90.7           387.7
H21   -0.572  1.071   1.923   27.5           -52.0          17.2

Bond to hydrogen, length, relaxed length, force on H away from its neighbour:
N3–H14 1.074 1.004 -235.5
C4–H15 0.923 1.087 880.9
C4–H16 1.046 1.085 135.6
N6–H17 1.056 1.007 -178.2
C8–H18 0.982 1.083 463.8
C9–H19 1.021 1.080 221.9
C12–H20 0.986 1.080 400.3
C13–H21 1.096 1.076 -55.9